# Reaction thermochemistry, computed (gas phase, 298.15 K, ±0.4 kcal/mol)

| reaction | reaction enthalpy (kcal/mol) |
| --- | --- |
| [N-]=[N+]=CN + water (O) ⇌ NCO + nitrogen (N#N) | -64.3 |